# Enthalpies of isomers (computed, gas phase, 298.15 K)

## C8H12F3N (±0.5 kcal/mol)

isomer	relative enthalpy (kcal/mol)
CN(/C=C/C1CC1)CC(F)(F)F	42.7
C/N=C(\CC1CCC1)C(F)(F)F	36.8
C=C[C@H](N/C=C\CC)C(F)(F)F	32.0
FC(F)(F)[C@H]1CCN(C2CC2)C1	27.0
CC(C)(C)[C@H](C#N)CC(F)(F)F	0.0
C=C[C@H]1CCC[C@@H](C(F)(F)F)N1	13.0
C=CN1CCC(C(F)(F)F)CC1	13.0
CN(/C=C/C(F)(F)F)CC1CC1	40.0
C=C(C)/C=C/N(C)CC(F)(F)F	29.3
C=CC1CCN(C(F)(F)F)CC1	13.2
C=C(C)CN(C)/C=C/C(F)(F)F	30.5
C=C[C@H](CC)N/C=C/C(F)(F)F	27.7

## C15H14ClN (±0.7 kcal/mol)

isomer	relative enthalpy (kcal/mol)
N=C(CCc1ccccc1)c1ccc(Cl)cc1	0.7
Nc1ccc(/C=C/c2cccc(CCl)c2)cc1	0.0
C/C(=C/c1ccc(N)cc1)c1ccc(Cl)cc1	0.4
Clc1ccc([C@H]2N[C@@H]2Cc2ccccc2)cc1	17.7
Cc1ccc([C@H]2N[C@@H]2c2ccc(Cl)cc2)cc1	15.7
NCc1cccc(/C=C/c2ccc(Cl)cc2)c1	5.7
Cc1ccc(/C=N/Cc2ccc(Cl)cc2)cc1	4.5
Clc1ccc([C@H]2C[N@]2Cc2ccccc2)cc1	24.6

## C11H16F3N3O4 (±0.3 kcal/mol)

isomer	relative enthalpy (kcal/mol)
CC(=O)N[C@]1(C(F)(F)F)CN[C@]2(C(=O)O)[C@@H](C[C@H]2NO)C1	2.4
CC(=O)N[C@]1(C(F)(F)F)CN[C@]2(C(=O)O)[C@H](C[C@@H]2NO)C1	14.4
CC(=O)N[C@]1(C(F)(F)F)CN[C@@]2(C(=O)O)[C@H](C[C@H]2NO)C1	0.0
CC(=O)N[C@]1(C(F)(F)F)CN[C@]2(C(=O)O)[C@H](C[C@H]2NO)C1	13.3

## C14H15NO (±0.3 kcal/mol)

isomer	relative enthalpy (kcal/mol)
C#CC/C=C\[C@H](OC=C)c1ccc(N)cc1	1.6
C#CC/C=C/[C@H](OC=C)c1ccc(N)cc1	0.0

## C12H22F3N3OSi (±0.3 kcal/mol)

isomer	relative enthalpy (kcal/mol)
C[C@H]1[C@H]2[C@H](C[C@H]2[Si](C)(C)CN)N[C@H]1C(=O)NC(F)(F)F	1.7
C[C@H]1[C@H]2[C@H](C[C@H]2[Si](C)(C)CN)N[C@@H]1C(=O)NC(F)(F)F	0.0
C[C@H]1[C@H]2[C@@H]([Si](C)(C)CN)C[C@@H]2N[C@H]1C(=O)NC(F)(F)F	25.7
C[C@H]1[C@H]2[C@@H](C[C@@H]2[Si](C)(C)CN)N[C@@H]1C(=O)NC(F)(F)F	22.3

## C6H11NO2 (±0.4 kcal/mol)

isomer	relative enthalpy (kcal/mol)
CCO/C=C\NC(C)=O	0.0
C=C[C@H](O)N/C=C\OC	34.9
NCCO/C=C/[C@H]1CO1	45.7

## C12H15NO (±0.6 kcal/mol)

isomer	relative enthalpy (kcal/mol)
CC/C=C/C=N/c1ccc(OC)cc1	9.8
Nc1ccc(/C=C/C=C/CCO)cc1	0.0
COC/C=C/C=C/c1ccc(N)cc1	9.9

## C8H13N3 (±0.5 kcal/mol)

isomer	relative enthalpy (kcal/mol)
CC(C)c1ccc(CN)nn1	17.0
CCc1cncc(N(C)C)n1	4.2
C=C[C@]1(C)CNCN[C@@H]1C#N	22.2
N#C[C@H]1C[C@@H]2NC[C@@H]2[C@H]1CN	22.5
NCNc1cccc(CN)c1	0.0
C#CC[C@](N)(C#N)CN(C)C	53.4
CN(C)c1ccc(CN)nc1	9.9
CN(C)c1cc(C2CC2)[nH]n1	34.6